Conformers, computed (isolated molecules, atoms numbered as in the SMILES, hydrogens last, from a machine-learned potential, ±0.4 kJ/mol):

CC/C=C\C(=O)CC(C)C

| conformer | shape | energy above the lowest (kJ/mol) |
| --- | --- | --- |
| 1 | C1-C2-C3-C4 -92°; C3-C4-C5-O6 17°; C4-C5-C7-C8 170°; C5-C7-C8-C9 -70° | 0.0 |
| 2 | C1-C2-C3-C4 -91°; C3-C4-C5-O6 14°; C4-C5-C7-C8 -174°; C5-C7-C8-C9 -167° | 0.2 |
| 3 | C1-C2-C3-C4 93°; C3-C4-C5-O6 -20°; C4-C5-C7-C8 -66°; C5-C7-C8-C9 -60° | 1.2 |
| 4 | C1-C2-C3-C4 137°; C3-C4-C5-O6 17°; C4-C5-C7-C8 169°; C5-C7-C8-C9 -69° | 1.4 |
| 5 | C1-C2-C3-C4 172°; C3-C4-C5-O6 5°; C4-C5-C7-C8 -170°; C5-C7-C8-C9 -167° | 1.7 |

CC/C=C\C(=O)CC(N)=O

| conformer | shape | energy above the lowest (kJ/mol) |
| --- | --- | --- |
| 1 | C1-C2-C3-C4 -93°; C3-C4-C5-O6 17°; C4-C5-C7-C8 -156°; C5-C7-C8-N9 -33°; C7-C8-N9-H20 175°; hydrogen bond N9-H···O6 1.96 Å | 0.0 |
| 2 | C1-C2-C3-C4 95°; C3-C4-C5-O6 -17°; C4-C5-C7-C8 -156°; C5-C7-C8-N9 -32°; C7-C8-N9-H20 17°; hydrogen bond N9-H···O6 1.96 Å | 0.1 |
| 3 | C1-C2-C3-C4 156°; C3-C4-C5-O6 13°; C4-C5-C7-C8 158°; C5-C7-C8-N9 32°; C7-C8-N9-H20 -18°; hydrogen bond N9-H···O6 1.96 Å | 1.3 |
| 4 | C1-C2-C3-C4 -131°; C3-C4-C5-O6 -19°; C4-C5-C7-C8 -157°; C5-C7-C8-N9 -34°; C7-C8-N9-H20 19°; hydrogen bond N9-H···O6 1.97 Å | 1.5 |
| 5 | C1-C2-C3-C4 -113°; C3-C4-C5-O6 -150°; C4-C5-C7-C8 -115°; C5-C7-C8-N9 -55°; C7-C8-N9-H20 173°; hydrogen bond N9-H···O6 2.16 Å | 2.7 |

CC/C=C/C(=O)CCO

| conformer | shape | energy above the lowest (kJ/mol) |
| --- | --- | --- |
| 1 | C1-C2-C3-C4 120°; C3-C4-C5-O6 179°; C4-C5-C7-C8 -178°; C5-C7-C8-O9 -63°; C7-C8-O9-H21 67°; hydrogen bond O9-H···O6 2.14 Å | 0.0 |
| 2 | C1-C2-C3-C4 -120°; C3-C4-C5-O6 179°; C4-C5-C7-C8 -175°; C5-C7-C8-O9 -64°; C7-C8-O9-H21 66°; hydrogen bond O9-H···O6 2.13 Å | 0.0 |
| 3 | C1-C2-C3-C4 1°; C3-C4-C5-O6 2°; C4-C5-C7-C8 176°; C5-C7-C8-O9 64°; C7-C8-O9-H21 -65°; hydrogen bond O9-H···O6 2.15 Å | 0.6 |
| 4 | C1-C2-C3-C4 -120°; C3-C4-C5-O6 0°; C4-C5-C7-C8 -176°; C5-C7-C8-O9 -63°; C7-C8-O9-H21 65°; hydrogen bond O9-H···O6 2.13 Å | 1.2 |
| 5 | C1-C2-C3-C4 -117°; C3-C4-C5-O6 2°; C4-C5-C7-C8 -176°; C5-C7-C8-O9 -63°; C7-C8-O9-H21 65°; hydrogen bond O9-H···O6 2.13 Å | 1.2 |

CC/C=C/C(=O)CN(C)C

| conformer | shape | energy above the lowest (kJ/mol) |
| --- | --- | --- |
| 1 | C1-C2-C3-C4 -1°; C3-C4-C5-O6 -2°; C4-C5-C7-N8 -42°; C5-C7-N8-C9 170° | 0.0 |
| 2 | C1-C2-C3-C4 118°; C3-C4-C5-O6 -3°; C4-C5-C7-N8 -42°; C5-C7-N8-C9 -68° | 0.7 |
| 3 | C1-C2-C3-C4 -120°; C3-C4-C5-O6 -2°; C4-C5-C7-N8 -42°; C5-C7-N8-C9 -68° | 0.8 |
| 4 | C1-C2-C3-C4 -119°; C3-C4-C5-O6 177°; C4-C5-C7-N8 -58°; C5-C7-N8-C9 -62° | 2.0 |
| 5 | C1-C2-C3-C4 120°; C3-C4-C5-O6 177°; C4-C5-C7-N8 -58°; C5-C7-N8-C9 -62° | 2.2 |

CC/C=C/C(=O)CNC(C)=O

| conformer | shape | energy above the lowest (kJ/mol) |
| --- | --- | --- |
| 1 | C1-C2-C3-C4 0°; C3-C4-C5-O6 -179°; C4-C5-C7-N8 -180°; C5-C7-N8-C9 176°; C7-N8-C9-C10 -179° | 0.0 |
| 2 | C1-C2-C3-C4 -119°; C3-C4-C5-O6 -179°; C4-C5-C7-N8 179°; C5-C7-N8-C9 -180°; C7-N8-C9-C10 180° | 0.3 |
| 3 | C1-C2-C3-C4 -119°; C3-C4-C5-O6 1°; C4-C5-C7-N8 180°; C5-C7-N8-C9 178°; C7-N8-C9-C10 -180° | 1.1 |

CC/C=C\C(=O)CNC(C)=O

| conformer | shape | energy above the lowest (kJ/mol) |
| --- | --- | --- |
| 1 | C1-C2-C3-C4 -91°; C3-C4-C5-O6 13°; C4-C5-C7-N8 180°; C5-C7-N8-C9 -179°; C7-N8-C9-C10 180° | 0.0 |
| 2 | C1-C2-C3-C4 -91°; C3-C4-C5-O6 13°; C4-C5-C7-N8 180°; C5-C7-N8-C9 180°; C7-N8-C9-C10 -180° | 1.2 |
| 3 | C1-C2-C3-C4 102°; C3-C4-C5-O6 -178°; C4-C5-C7-N8 -177°; C5-C7-N8-C9 179°; C7-N8-C9-C10 -179° | 7.0 |
| 4 | C1-C2-C3-C4 -114°; C3-C4-C5-O6 -132°; C4-C5-C7-N8 -163°; C5-C7-N8-C9 91°; C7-N8-C9-C10 -170° | 13.3 |